Vibrations, computed (gas phase, harmonic)

**CO/C(=N/[C@@H]1CS[C@H]2CCCO[C@H]21)c1ccncn1, C13H17N3O2S**

Vibrational wavenumbers, cm⁻¹: 22, 46, 59, 66, 98, 116, 131, 167, 180, 202, 224, 230, 259, 287, 348, 360, 370, 372, 417, 431, 491, 498, 549, 563, 624, 664, 686, 690, 698, 731, 762, 807, 819, 868, 872, 873, 898, 924, 937, 979, 984, 988, 1007, 1022, 1031, 1055, 1066, 1079, 1096, 1112, 1128, 1155, 1170, 1175, 1186, 1193, 1215, 1218, 1233, 1249, 1255, 1263, 1296, 1309, 1312, 1334, 1336, 1345, 1355, 1372, 1394, 1398, 1414, 1420, 1476, 1479, 1480, 1490, 1490, 1507, 1509, 1510, 1596, 1622, 1730, 2973, 2984, 3016, 3048, 3055, 3073, 3078, 3081, 3089, 3100, 3110, 3134, 3154, 3170, 3182, 3194, 3234
Zero-point energy: 8.062 eV
Entropy at 298.15 K (vibrations below 60 cm^-1 counted as 60): 550.9 J/(mol K)
Rotational constants (GHz): 0.659, 0.202, 0.179

**CCO[C@@H](Br)Oc1cnccn1, C7H9BrN2O2**

Vibrational wavenumbers, cm⁻¹: 34, 44, 51, 84, 128, 185, 221, 241, 301, 312, 326, 429, 480, 541, 555, 620, 659, 746, 765, 824, 858, 869, 909, 940, 984, 1026, 1039, 1057, 1083, 1144, 1185, 1189, 1213, 1224, 1284, 1314, 1324, 1326, 1378, 1407, 1437, 1446, 1494, 1504, 1511, 1530, 1590, 1632, 3054, 3056, 3105, 3135, 3144, 3188, 3191, 3194, 3210
Zero-point energy: 4.384 eV
Entropy at 298.15 K (vibrations below 60 cm^-1 counted as 60): 460.1 J/(mol K)
Rotational constants (GHz): 1.189, 0.409, 0.336

**COC(=O)N(O[C@@H](C)c1ccccc1)C1CCCC1, C15H21NO3**

Vibrational wavenumbers, cm⁻¹: 20, 30, 42, 56, 69, 76, 100, 116, 152, 168, 173, 202, 224, 230, 264, 273, 301, 345, 368, 411, 418, 439, 466, 513, 556, 586, 615, 628, 650, 677, 712, 774, 782, 789, 801, 846, 862, 874, 888, 916, 923, 933, 948, 962, 990, 1007, 1013, 1020, 1027, 1035, 1050, 1055, 1092, 1106, 1111, 1127, 1156, 1173, 1176, 1188, 1198, 1207, 1215, 1232, 1247, 1250, 1262, 1311, 1313, 1330, 1340, 1349, 1352, 1353, 1359, 1380, 1394, 1414, 1436, 1486, 1488, 1491, 1491, 1493, 1496, 1497, 1504, 1512, 1516, 1534, 1635, 1654, 1761, 3030, 3051, 3054, 3054, 3060, 3064, 3065, 3100, 3106, 3114, 3118, 3130, 3134, 3138, 3147, 3173, 3175, 3176, 3187, 3196, 3208
Zero-point energy: 9.329 eV
Entropy at 298.15 K (vibrations below 60 cm^-1 counted as 60): 584.8 J/(mol K)
Rotational constants (GHz): 0.475, 0.322, 0.235

**COC(=O)CSCCCO, C6H12O3S**

Vibrational wavenumbers, cm⁻¹: 47, 71, 97, 122, 136, 162, 177, 203, 259, 289, 315, 360, 436, 465, 616, 650, 676, 729, 788, 815, 864, 882, 915, 974, 1051, 1060, 1078, 1112, 1168, 1186, 1210, 1221, 1224, 1266, 1288, 1307, 1348, 1373, 1408, 1441, 1462, 1479, 1484, 1487, 1498, 1507, 1513, 1756, 3007, 3040, 3054, 3070, 3083, 3088, 3095, 3108, 3154, 3158, 3187, 3698
Zero-point energy: 5.004 eV
Entropy at 298.15 K (vibrations below 60 cm^-1 counted as 60): 447.7 J/(mol K)
Rotational constants (GHz): 1.696, 0.742, 0.583

**COCCCCNC(C)=O, C7H15NO2**

Vibrational wavenumbers, cm⁻¹: 38, 55, 60, 80, 87, 118, 152, 221, 238, 303, 316, 354, 413, 475, 527, 564, 630, 671, 755, 820, 886, 913, 968, 995, 1021, 1046, 1060, 1100, 1138, 1158, 1165, 1187, 1208, 1241, 1263, 1296, 1300, 1334, 1382, 1398, 1404, 1417, 1429, 1478, 1480, 1481, 1483, 1494, 1495, 1499, 1513, 1528, 1558, 1738, 2974, 2998, 3016, 3032, 3047, 3056, 3056, 3071, 3086, 3093, 3129, 3139, 3139, 3147, 3640
Zero-point energy: 6.048 eV
Entropy at 298.15 K (vibrations below 60 cm^-1 counted as 60): 463.6 J/(mol K)
Rotational constants (GHz): 2.014, 0.735, 0.617

**CCO[C@@]1(O[C@@]2(C)CCSC[C@@H]2C(C)=O)CCNC1, C14H25NO3S**

Vibrational wavenumbers, cm⁻¹: 35, 47, 64, 71, 81, 103, 133, 144, 153, 168, 174, 181, 223, 248, 259, 264, 281, 305, 312, 322, 334, 356, 372, 400, 429, 441, 465, 474, 540, 579, 593, 613, 626, 697, 716, 732, 772, 773, 803, 824, 862, 870, 878, 905, 918, 945, 962, 964, 971, 976, 980, 1001, 1027, 1037, 1052, 1072, 1086, 1102, 1114, 1125, 1131, 1148, 1161, 1169, 1186, 1195, 1197, 1206, 1236, 1254, 1261, 1271, 1297, 1302, 1320, 1335, 1340, 1355, 1360, 1363, 1371, 1380, 1394, 1404, 1421, 1432, 1466, 1472, 1473, 1478, 1480, 1484, 1487, 1489, 1493, 1509, 1511, 1518, 1525, 1538, 1761, 3028, 3038, 3044, 3045, 3047, 3050, 3057, 3066, 3068, 3071, 3072, 3075, 3100, 3111, 3114, 3117, 3120, 3127, 3131, 3134, 3140, 3151, 3160, 3175, 3497
Zero-point energy: 10.468 eV
Entropy at 298.15 K (vibrations below 60 cm^-1 counted as 60): 602.1 J/(mol K)
Rotational constants (GHz): 0.475, 0.286, 0.205